# Geometry, computed (isolated molecules, Å, at the energy minimum)

23
C8H13NO
H 1.9791 -1.0580 1.2422
H 3.2873 1.2292 1.3666
C 1.1613 -0.4570 1.6619
O -3.5028 -0.6652 -1.0572
C -1.2667 -1.1471 -2.0256
C 0.6568 0.0878 -1.0262
C -2.6325 -0.5314 0.0729
H 0.8938 -1.4192 -2.4282
H -2.8887 0.2668 0.7568
H -1.4675 -2.1700 -1.6977
H -2.0911 0.8344 -1.5405
N 1.1916 0.9094 1.1872
H 1.2418 -0.4577 2.7468
C 0.1963 -0.8295 -1.8413
H -2.3314 -1.4695 0.5241
H 2.3017 1.6690 2.7764
H 2.2741 2.6856 1.3327
C -2.1637 -0.2136 -1.2712
C 2.3297 1.6587 1.6886
H 0.2192 -0.9205 1.3762
H 1.1292 2.0588 -0.5625
C 0.9963 1.0489 -0.1925
H -1.5136 -1.1100 -3.0896

Structure: CN(C)C=C=CC[C@@H]1CO1

23
C7H14N2
H 0.0755 -2.2396 -1.8413
C -2.7041 1.7334 0.5408
H -2.6547 2.8169 0.6275
H 2.8240 0.4609 0.2135
C -0.8036 1.7560 -0.9473
C -1.2801 -0.1781 0.3957
H -1.8898 -0.5969 1.1874
C -0.5047 -0.9673 -0.3180
H -1.3592 1.4367 -1.8391
H 0.2252 1.4189 -1.0549
H -3.4224 1.4771 -0.2488
C 1.7825 -1.9719 -0.4592
H 2.4765 -1.6132 -1.2270
H -3.0652 1.3288 1.4840
C 2.1425 -1.3472 0.8850
H 1.9379 -3.0535 -0.3999
H 1.2983 0.5109 0.7861
N 2.2130 0.1080 0.9385
N -1.3759 1.2148 0.2676
H 1.4180 -1.6695 1.6342
H -0.8150 2.8424 -0.8913
C 0.3697 -1.7278 -0.9293
H 3.1116 -1.7396 1.1960

Structure: CN(C)C=C=CCCN

26
C8H16NP
H -1.2380 2.1344 0.3105
H 0.7219 -1.1810 -0.9698
H 2.2625 1.2332 0.9025
P -1.0347 -2.8761 -0.7470
C -0.1652 -3.6247 -2.1816
C 0.3345 -1.7833 -0.1450
H -0.5877 4.2502 0.9356
C -2.0329 -1.6158 -1.6315
C -0.3128 1.7032 0.6759
C -0.1315 -0.8983 0.9760
H 1.1331 -2.4418 0.2067
H -2.8358 -2.1090 -2.1781
H -0.8716 -4.2077 -2.7716
H 2.6850 2.8501 1.4914
H 1.7232 1.7494 2.5072
C 1.9104 2.0861 1.4786
H 0.0195 3.7502 2.5258
H -2.4808 -0.9364 -0.9079
H 1.0804 4.6103 1.3910
N 0.7218 2.6299 0.8591
C 0.2837 3.8729 1.4672
H -1.4260 -1.0377 -2.3309
C -0.2367 0.4055 0.8876
H 0.6115 -4.3008 -1.8260
H 0.2887 -2.8660 -2.8216
H -0.4225 -1.3968 1.8960

Structure: CN(C)C=C=CCP(C)C